Enthalpies of isomers, computed (isolated molecules, 298.15 K)

C11H20O (±0.01 eV)

isomer	relative enthalpy (eV)
CC(C)(C)[C@H]1CC[C@@H]2OCC[C@H]12	0.000
CC(C)(C)[C@H]1CC[C@H]2OCC[C@H]21	0.080
CC(C)(C)[C@H]1CC[C@H]2OCC[C@@H]21	0.461
CC(C)(C)[C@H]1CC[C@@H]2OCC[C@@H]12	0.613

C11H11FO (±0.02 eV)

isomer	relative enthalpy (eV)
O[C@H]1CCC=C1c1ccc(F)cc1	0.000
FC1=CCC[C@H]1Oc1ccccc1	0.556
O/C(=C\c1ccc(F)cc1)C1CC1	0.857
O/C=C(/c1ccc(F)cc1)C1CC1	0.939
O/C=C\[C@H]1C[C@@H]1c1ccc(F)cc1	1.029
FC[C@@H]1C=C[C@H](c2ccco2)C=C1	1.205
COc1ccc(C2=C[C@H](F)C2)cc1	1.301
CO[C@H]1C=C(c2ccc(F)cc2)C1	1.434
FCC1=C[C@H](Oc2ccccc2)C1	1.546
OCCC1=C[C@H]1c1ccc(F)cc1	2.044
COc1ccc([C@H]2[C@@H]3[C@@H](F)[C@H]23)cc1	2.294
COc1ccc([C@H]2C=C2CF)cc1	2.569

C2H2BrClO (±0.007 eV)

isomer	relative enthalpy (eV)
Cl[C@H]1O[C@@H]1Br	0.000
Cl[C@H]1O[C@H]1Br	0.060

C14H15F3N2O2S (±0.014 eV)

isomer	relative enthalpy (eV)
C[C@H](COC(F)(F)F)c1c(CO[C@H]2CN2)ccc2scnc12	0.000
C[C@H](COC(F)(F)F)c1c(CO[C@@H]2CN2)ccc2scnc12	0.008

C6H10F3NO (±0.009 eV)

isomer	relative enthalpy (eV)
C[C@H]1C[C@@H](OC(F)(F)F)CN1	0.000
C[C@H]1C[C@H](OC(F)(F)F)CN1	0.013

C6H8O4 (±0.009 eV)

isomer	relative enthalpy (eV)
C/C(O)=C/C(=O)CC(=O)O	0.000
C/C(O)=C\C(=O)CC(=O)O	0.382